**Calculated reaction energies (gas phase, 298.15 K, ±0.8 kcal/mol)**

reaction: heat of reaction (kcal/mol)
COC(=O)CC(O)C(=O)NCCO → COC(=O)C=CC(=O)NCCO + water (O): 14.9
COC(=O)CC(O)C(=O)NCCO + chlorine (ClCl) → COC(=O)CC(O)C(=O)NCC(O)Cl + hydrogen chloride (Cl): -32.5
COC(=O)CC(O)C(=O)NCCO → COC(=O)CC(=O)C(=O)NCCO + hydrogen ([H][H]): 21.3
COC(=O)CC(O)C(=O)NCCO + methane (C) → CCC(=O)OC + O=C(CO)NCCO: 9.8
COC(=O)CC(O)C(=O)NCCO + methane (C) → CCNC(=O)C(O)CC(=O)OC + methanol (CO): 7.6
COC(=O)CC(O)C(=O)NCCO + chlorine (ClCl) → COC(=O)CC(O)C(=O)NC(Cl)CO + hydrogen chloride (Cl): -30.2
COC(=O)CC(O)C(=O)NCCO + water (O) → COC(=O)CC(O)C(=O)O + ethanolamine (NCCO): 9.8
COC(=O)CC(O)C(=O)NCCO + water (O) → methanol (CO) + O=C(O)CC(O)C(=O)NCCO: 7.4